Computed reaction energies (gas phase, 298.15 K, from a machine-learned potential, ±0.8 kcal/mol)

| reaction | heat of reaction (kcal/mol) | Gibbs energy of reaction (kcal/mol) |
| --- | --- | --- |
| CC(C)c1cccc(NC(=O)CBr)c1 + O = CC(C)c1cccc(N)c1 + O=C(O)CBr | 6.4 | 4.3 |
| CC(C)c1cccc(NC(=O)CBr)c1 + ClCl = CC(C)c1cc(NC(=O)CBr)ccc1Cl + Cl | -28.8 | -28.0 |
| CC(C)c1cccc(NC(=O)CBr)c1 + ClCl = CC(CCl)c1cccc(NC(=O)CBr)c1 + Cl | -28.8 | -28.2 |
| CC(C)c1cccc(NC(=O)CBr)c1 + N = CC(C)c1cccc(NC(=O)CN)c1 + Br | 1.5 | 2.1 |
| C=CCC=Cc1cccc([N+](=O)[O-])c1 + C=CC=C = C=CCC1CC=CCC1c1cccc([N+](=O)[O-])c1 | -37.9 | -22.6 |
| C=CCC=Cc1cccc([N+](=O)[O-])c1 + O = CC(O)CC=Cc1cccc([N+](=O)[O-])c1 | -13.8 | -2.2 |
| C=CCC=Cc1cccc([N+](=O)[O-])c1 + 3 [H][H] = C=CCC=Cc1cccc(N)c1 + 2 O | -109.1 | -106.0 |
| C=CCC=Cc1cccc([N+](=O)[O-])c1 + [H][H] = CCCC=Cc1cccc([N+](=O)[O-])c1 | -30.6 | -22.1 |
| C=Cc1cscc1C=C + Br = C=Cc1cscc1CCBr | -16.0 | -5.7 |
| C=Cc1cscc1C=C + O[N+](=O)[O-] = C=Cc1csc([N+](=O)[O-])c1C=C + O | -25.6 | -24.1 |
| C=Cc1cscc1C=C + ClCl = C=Cc1csc(Cl)c1C=C + Cl | -25.8 | -25.4 |
| C=Cc1cscc1C=C + C = C=C + C=Cc1cscc1C | 6.3 | 5.2 |